**Enthalpies of isomers (computed, isolated molecules, 298.15 K, from a machine-learned potential, ±0.2 kcal/mol)**

C7H12FNS:

| isomer | relative enthalpy (kcal/mol) |
| --- | --- |
| F[C@]12NCCCC[C@H]1CS2 | 0.0 |
| F[C@]12NCCCC[C@@H]1CS2 | 3.7 |

C14H20O2S:

| isomer | relative enthalpy (kcal/mol) |
| --- | --- |
| C[C@H]1CC[C@H]2CSc3occc3[C@@H]2C[C@@H]1CO | 0.0 |
| C[C@H]1CC[C@H]2CSc3occc3[C@H]2C[C@H]1CO | 0.8 |
| C[C@H]1CC[C@H]2CSc3occc3[C@H]2C[C@@H]1CO | 1.0 |
| C[C@H]1CC[C@H]2CSc3occc3[C@@H]2C[C@H]1CO | 1.5 |

C10H13NO2:

| isomer | relative enthalpy (kcal/mol) |
| --- | --- |
| C=C/C=C(\NC(C)=O)C(=O)CC=C | 0.0 |
| C=C/C=C(/NC(C)=O)C(=O)CC=C | 1.8 |

C3H7BrN2:

| isomer | relative enthalpy (kcal/mol) |
| --- | --- |
| NC/C=N/CBr | 0.0 |
| NC/C=N\CBr | 3.6 |